Spiral of single atoms of C and O, C14O15, computed

Start (Å):
O (-0.41, 0.84, 0.07); C (-1.30, -0.10, 0.01); O (-1.10, -1.36, 0.04); C (0.17, -2.02, 0.00); O (1.51, -1.67, -0.02); C (2.32, -0.74, -0.03); O (2.55, 0.64, 0.00); C (2.16, 1.81, -0.01); O (1.33, 2.80, -0.04); C (0.06, 3.21, 0.00); O (-1.26, 3.12, 0.02); C (-2.50, 2.52, -0.07); O (-3.35, 1.50, 0.07); C (-3.70, 0.22, 0.05); O (-3.92, -0.94, -0.02); C (-3.50, -2.41, 0.02); O (-2.52, -3.33, 0.08); C (-1.43, -4.10, -0.11); O (-0.28, -4.43, 0.09); C (1.18, -4.50, 0.00); O (2.42, -3.97, -0.11); C (3.48, -3.33, 0.03); O (4.41, -2.24, 0.01); C (4.90, -1.11, 0.08); O (5.19, 0.10, -0.09); C (5.03, 1.50, 0.10); O (4.60, 2.84, -0.08); C (3.71, 3.98, -0.01); O (2.94, 4.73, 0.06)

Relaxed: 3 CO2 (carbon dioxide), 9 CO and 2 C
Energy released: 5322 kJ/mol, ±2%

Heated to 2200 K, 1.5 ps at each temperature: 3 CO2 (carbon dioxide), 2 C2O and 7 CO